# Computed vibrations (gas phase, harmonic)

## NC/C=C(/C1CC1)[C@H]1CO1, C8H13NO

Harmonic vibrations (cm^-1): 44, 58, 82, 107, 164, 222, 234, 296, 318, 371, 420, 456, 583, 627, 750, 796, 829, 839, 870, 885, 912, 915, 942, 984, 1009, 1050, 1051, 1084, 1089, 1104, 1134, 1145, 1162, 1166, 1176, 1205, 1210, 1242, 1281, 1321, 1353, 1412, 1422, 1450, 1471, 1516, 1519, 1528, 1656, 1722, 3035, 3078, 3112, 3117, 3135, 3144, 3156, 3168, 3213, 3233, 3248, 3492, 3579
Zero-point energy: 5.449 eV
Entropy at 298.15 K (vibrations below 60 cm^-1 counted as 60): 426.4 J/(mol K)
Rotational constants (GHz): 1.769, 1.037, 0.760

## NC/C=C(\C1CC1)[C@H]1CO1, C8H13NO

Harmonic vibrations (cm^-1): 32, 62, 73, 106, 168, 182, 222, 271, 327, 342, 442, 461, 569, 633, 735, 797, 824, 855, 867, 874, 892, 934, 938, 960, 1004, 1056, 1077, 1081, 1087, 1103, 1119, 1133, 1151, 1166, 1178, 1205, 1220, 1241, 1280, 1322, 1374, 1390, 1408, 1448, 1473, 1500, 1514, 1523, 1664, 1713, 3050, 3104, 3111, 3121, 3143, 3144, 3149, 3150, 3203, 3230, 3243, 3490, 3574
Zero-point energy: 5.437 eV
Entropy at 298.15 K (vibrations below 60 cm^-1 counted as 60): 430.5 J/(mol K)
Rotational constants (GHz): 1.463, 1.099, 0.714

## O=C(O)CCCCCCl, C6H11ClO2

Harmonic vibrations (cm^-1): 33, 42, 48, 94, 190, 224, 249, 298, 346, 464, 521, 539, 625, 658, 681, 745, 809, 846, 900, 925, 971, 1048, 1074, 1094, 1124, 1153, 1176, 1206, 1256, 1289, 1322, 1325, 1341, 1359, 1398, 1422, 1429, 1467, 1480, 1489, 1498, 1503, 1816, 3027, 3038, 3048, 3051, 3079, 3083, 3095, 3098, 3102, 3154, 3773
Zero-point energy: 4.589 eV
Entropy at 298.15 K (vibrations below 60 cm^-1 counted as 60): 424.7 J/(mol K)
Rotational constants (GHz): 3.561, 0.482, 0.451

## CN(c1nc(C(F)F)cnc1S)[C@H]1CC[C@H](NN)O1, C10H15F2N5OS

Harmonic vibrations (cm^-1): 25, 26, 43, 53, 75, 92, 112, 135, 149, 178, 196, 215, 235, 254, 299, 319, 326, 347, 357, 410, 417, 430, 440, 474, 517, 538, 591, 608, 630, 667, 694, 740, 761, 797, 814, 826, 844, 872, 903, 921, 944, 955, 970, 973, 1004, 1031, 1074, 1090, 1101, 1114, 1121, 1143, 1156, 1168, 1175, 1192, 1214, 1244, 1252, 1266, 1318, 1322, 1325, 1334, 1343, 1369, 1375, 1379, 1393, 1414, 1414, 1455, 1479, 1482, 1497, 1498, 1518, 1523, 1572, 1608, 1665, 2678, 2999, 3058, 3060, 3083, 3091, 3105, 3116, 3144, 3153, 3160, 3216, 3471, 3482, 3596
Zero-point energy: 7.266 eV
Entropy at 298.15 K (vibrations below 60 cm^-1 counted as 60): 579.4 J/(mol K)
Rotational constants (GHz): 0.506, 0.209, 0.165

## CN(c1nc(C(F)F)cnc1S)[C@H]1CC[C@@H](NN)O1, C10H15F2N5OS

Harmonic vibrations (cm^-1): 24, 31, 36, 61, 73, 85, 115, 141, 164, 175, 192, 206, 242, 262, 296, 320, 333, 342, 349, 375, 411, 420, 443, 465, 516, 530, 567, 606, 624, 660, 674, 703, 769, 793, 815, 828, 860, 888, 915, 921, 942, 957, 969, 981, 1009, 1028, 1078, 1094, 1100, 1111, 1138, 1140, 1163, 1174, 1176, 1182, 1230, 1245, 1252, 1270, 1303, 1322, 1328, 1343, 1353, 1371, 1375, 1382, 1392, 1395, 1422, 1460, 1483, 1492, 1494, 1509, 1519, 1527, 1570, 1612, 1677, 2703, 3001, 3060, 3074, 3082, 3085, 3113, 3119, 3132, 3147, 3166, 3217, 3457, 3522, 3569
Zero-point energy: 7.268 eV
Entropy at 298.15 K (vibrations below 60 cm^-1 counted as 60): 579.3 J/(mol K)
Rotational constants (GHz): 0.610, 0.210, 0.177